**Bond strengths of COC(=O)CC#CCC1CC1 (calculated, isolated molecules, 298.15 K, ±0.5 kcal/mol)**

bond: radicals formed | bond dissociation enthalpy (kcal/mol)
C-O: methyl radical, [CH3] + [O]C(=O)CC#CCC1CC1 | 87.6
C-O: methoxy radical, C[O] + O=[C]CC#CCC1CC1 | 100.1
C-C: CO[C]=O + [CH2]C#CCC1CC1 | 80.5
C-C: [CH2]C(=O)OC + [C]#CCC1CC1 | 119.0
C-C: [C]#CCC(=O)OC + [CH2]C1CC1 | 123.1
C-C: [CH2]C#CCC(=O)OC + [CH]1CC1 | 88.1
C-H: [CH2]OC(=O)CC#CCC1CC1 + hydrogen atom, [H] | 99.6
C-H: COC(=O)[CH]C#CCC1CC1 + hydrogen atom, [H] | 84.4
C-H: COC(=O)CC#C[CH]C1CC1 + hydrogen atom, [H] | 86.3
C-H: COC(=O)CC#CC[C]1CC1 + hydrogen atom, [H] | 106.9
C-H: COC(=O)CC#CCC1[CH]C1 + hydrogen atom, [H] | 108.8